Reaction energies, computed (isolated molecules, 298.15 K, machine-learned potential, ±0.7 kcal/mol)

reaction	type	ΔH (kcal/mol)	Gibbs energy of reaction (kcal/mol)
CC(C)C1CCN([N+](=O)[O-])C1 + chlorine (ClCl) = CC(C)C1CC(Cl)N([N+](=O)[O-])C1 + hydrogen chloride (Cl)	chlorination of a saturated carbon	-30.3	-30.1
CS(=O)(=O)C(CCO)c1ccccc1 + methane (C) = CCC(c1ccccc1)S(C)(=O)=O + methanol (CO)	exchange of groups with methane	6.3	4.1
C=CCC(C)N + hydrogen bromide (Br) = CC(N)CCCBr	addition of hydrogen bromide to the C=C bond	-16.3	-6.0
C=Cc1cccc2cc(C(=O)OC)[nH]c12 + chlorine (ClCl) = C=Cc1c(Cl)ccc2cc(C(=O)OC)[nH]c12 + hydrogen chloride (Cl)	chlorination of the aromatic ring	-29.0	-28.3
CC1CCN(C(C)(C)C)C(=O)C1 + chlorine (ClCl) = CC1CCN(C(C)(C)CCl)C(=O)C1 + hydrogen chloride (Cl)	chlorination of a saturated carbon	-28.3	-27.5
COC(C)=NCCCO + methane (C) = 1-propanol (CCCO) + CN=C(C)OC	exchange of groups with methane	7.9	4.4